# Geometry, calculated (isolated molecules, Å, at the energy minimum)

## C=CC[C@@H](CO)CCCO, C8H16O2

Rotational constants (GHz): 2.477, 0.562, 0.497

26
C=CC[C@@H](CO)CCCO C8H16O2
H -3.5143 -2.2412 -0.6116
H 2.4347 1.0460 -1.8783
C 1.9298 2.9377 -1.1546
H -3.3370 -1.1695 0.7766
H 1.2022 -1.0419 -0.5664
H -1.8953 -0.5048 -1.1096
C 1.6696 0.1448 1.1250
O -2.5600 -3.0863 0.9372
H 2.6638 0.3393 0.7162
H -2.0952 -2.8215 1.7321
H -1.0628 -0.0255 1.1918
H 1.4331 2.0505 1.3586
C 0.4405 0.9358 -0.9365
C 0.7088 -0.2470 0.0060
H -0.2274 1.6450 -0.4409
H 1.2011 3.5694 -0.6604
C -2.8251 -1.9220 0.1677
H -1.0965 -2.0737 -1.0815
C -0.5908 -0.8036 0.5848
H -0.0840 0.5695 -1.8210
C 1.6861 1.6442 -1.3678
C -1.5773 -1.3189 -0.4540
H 1.7583 -0.6768 1.8356
H 2.8471 3.4033 -1.4835
H -0.3270 -1.6193 1.2648
O 1.2177 1.2667 1.8696

## CCC(=O)Nc1cccc(C(C)=O)c1, C11H13NO2

Rotational constants (GHz): 1.846, 0.297, 0.257

27
CCC(=O)Nc1cccc(C(C)=O)c1 C11H13NO2
O 2.0255 1.0685 -3.2876
C 0.8160 1.1494 -3.3711
H -0.0590 -2.5552 4.6099
H 1.8119 -0.3870 3.5163
H -0.4443 2.5108 -4.4523
H -0.0002 -0.9005 5.1877
N 0.5313 -0.4382 1.2048
C -1.5750 0.0665 0.0233
O -1.1315 -0.9201 2.6934
H 0.9259 1.8463 -5.3715
H -0.5093 0.8520 -5.0326
C 1.1470 -1.2451 3.3939
H -3.2669 0.5596 -1.1788
C 0.5902 -1.6919 4.7324
C 0.1561 1.6211 -4.6410
H 1.5319 -0.4347 1.1051
H 1.7452 -2.0376 2.9383
C 0.5692 0.3468 -1.0449
H -2.1554 -0.2095 0.8867
C -0.0525 0.7805 -2.2112
H -1.9450 1.1920 -3.1597
C -2.1883 0.5009 -1.1460
C -1.4440 0.8582 -2.2631
C 0.0498 -0.8592 2.4183
C -0.1794 -0.0113 0.0727
H 1.4002 -1.9573 5.4088
H 1.6508 0.2948 -1.0318

## N[C@@H]1CCC[C@@](/C=N/O)(OC(F)(F)F)C1, C8H13F3N2O2

Rotational constants (GHz): 0.641, 0.528, 0.395

28
N[C@@H]1CCC[C@@](/C=N/O)(OC(F)(F)F)C1 C8H13F3N2O2
H -0.3418 1.8429 2.7055
H 0.4103 -1.6457 1.5066
H 0.9625 0.6832 2.4816
H 1.7245 0.0938 0.1319
H 0.9702 0.8413 -1.2550
C 0.3459 -1.8771 -1.1078
H -1.2449 -2.0164 1.0271
O 1.8573 -3.1158 -2.1068
H 1.0370 3.3622 1.3232
H 2.7902 -3.0218 -2.3124
C -0.9993 -0.0954 2.0102
H 1.4980 2.9903 -0.1873
H -1.1763 -0.4952 3.0086
C 0.7729 0.4647 -0.2511
F -2.8936 0.1244 -2.4044
F -1.2790 1.4963 -2.0614
C -0.5083 -1.2153 1.1017
C 0.0173 1.0375 2.0609
C -0.1809 -0.7196 -0.3072
H -1.9550 0.2794 1.6403
F -0.8856 -0.3932 -2.9933
H -0.6554 1.9760 0.2715
H -0.3415 -2.6819 -1.3582
N 1.3347 2.5968 0.7313
O -1.4984 -0.3658 -0.8422
N 1.5725 -1.9250 -1.4318
C 0.2867 1.5795 0.6662
C -1.6198 0.1998 -2.0476

## N[C@@H]1CCC[C@](/C=N/O)(OC(F)(F)F)C1, C8H13F3N2O2

Rotational constants (GHz): 0.756, 0.449, 0.384

28
N[C@@H]1CCC[C@](/C=N/O)(OC(F)(F)F)C1 C8H13F3N2O2
C 1.0191 -0.8224 1.7729
H 2.9016 0.4146 -2.8738
H 1.9673 -0.8139 1.2291
H 1.2576 -1.0118 2.8191
C -0.8621 -0.2699 -0.3955
C 0.1261 -1.9256 1.2206
H 1.8263 2.0229 -0.2138
H 0.6106 -2.8983 1.2946
C 0.3399 0.5353 1.6522
H 0.9695 1.3354 2.0437
H -0.5886 0.5408 2.2265
N 1.5653 0.5094 -1.5829
H 0.6783 -1.7019 -0.8269
C -0.2346 -1.6625 -0.2323
O 2.7647 0.9874 -2.1159
F -2.6180 1.9383 -0.9174
C 1.2241 1.1872 -0.5646
C -0.0240 0.8540 0.2046
N -1.1043 -2.7295 -0.7151
H -1.9880 -2.7078 -0.2195
F -0.7958 2.5908 -1.8416
H -0.7960 -1.9783 1.8108
H -1.3182 -2.5957 -1.6951
F -1.7902 3.8509 -0.4030
H -1.0507 -0.0805 -1.4521
C -1.4741 2.5967 -0.6906
O -0.7818 2.1011 0.3422
H -1.8239 -0.2667 0.1236